## Computed geometry (isolated molecules, Å, at the energy minimum)

51
C19H28N2OS
H 1.57 -3.62 -1.50
C 1.08 -2.87 -0.89
H 1.66 -1.60 0.60
C 0.67 1.28 -0.56
C 1.91 -3.51 1.19
N 1.99 -2.46 0.18
C -0.13 -3.49 -0.16
H -3.42 1.32 -0.37
O 0.38 -0.32 1.97
H -0.07 -4.18 1.90
H -2.08 -0.79 2.18
H 4.24 -3.92 1.05
H -0.65 -2.03 1.20
N -1.03 -2.48 0.38
H -1.59 -2.87 -2.22
C -3.02 0.40 -0.78
C 1.15 4.58 0.07
H 1.36 0.47 -0.33
H -3.87 0.71 -2.73
H -0.07 0.88 -1.25
C -2.75 -1.12 -2.61
H -0.98 2.20 0.47
H 0.85 5.62 -0.06
S 3.21 -4.77 0.97
C 0.75 2.59 1.67
H 1.81 2.32 1.62
H 2.24 4.58 0.17
C -0.06 1.67 0.74
H 0.69 -5.28 0.75
C -2.26 -0.42 0.05
H -0.28 3.70 -1.30
C -3.28 0.06 -2.10
H 2.45 2.49 -0.77
H 0.94 4.66 2.19
H 1.15 4.36 -2.05
C 1.46 2.41 -1.23
H 0.82 -2.02 -1.52
C 0.80 3.79 -1.19
C -0.46 0.40 1.46
C -1.92 0.01 1.45
C 0.53 4.07 1.37
H -0.54 4.26 1.35
C -1.99 -1.96 -1.80
H -0.69 -4.17 -0.79
H 0.44 2.40 2.70
H 2.02 -3.07 2.18
C 0.54 -4.23 1.00
C -1.74 -1.63 -0.46
H -2.92 -1.40 -3.64
H -2.54 0.87 1.72
H 1.64 2.11 -2.26
SMILES: O=C(Cc1ccccc1N[C@H]1CN[C@H](S)C1)C1CCCCCC1

35
C13H19NOS
C -0.50 1.94 1.42
C 1.29 -0.01 -1.93
H 2.52 -3.19 -2.55
H -1.16 -0.87 3.14
C -1.05 0.75 0.93
H -1.97 -1.91 0.97
H -1.69 0.75 3.61
C -2.29 0.16 1.59
H -0.96 2.43 2.27
N 2.60 0.27 -2.20
H -2.86 -0.57 3.55
H 2.66 -2.31 -1.01
C 0.61 2.51 0.83
H 2.07 2.38 -0.73
H -3.63 -1.51 1.42
H -3.00 -0.97 -0.13
C -0.43 0.15 -0.17
H 3.95 0.21 -3.78
C -2.74 -1.13 0.92
H 2.59 -0.92 -3.86
C -1.98 -0.15 3.06
O 0.63 -0.79 -2.59
H 3.76 -3.65 -1.36
C 0.70 0.72 -0.76
H -3.19 2.10 2.03
H -4.33 0.76 1.99
S 4.43 -1.73 -2.54
C 3.21 -2.82 -1.80
H 3.14 0.73 -1.48
H -3.67 1.41 0.48
C 1.23 1.90 -0.26
H -0.81 -0.76 -0.60
C -3.44 1.17 1.52
C 3.32 -0.47 -3.20
H 1.01 3.45 1.22
SMILES: CSCNC(=O)c1cccc(C(C)(C)C)c1